# Enthalpies of isomers, computed (gas phase, 298.15 K, machine-learned potential, ±0.2 kcal/mol)

## C10H11NO4

isomer: relative enthalpy (kcal/mol)
- O=C(COc1ccccc1)O/N=C/CO: 0.0
- O=C(COc1ccccc1)O/N=C\CO: 0.3

## C3H2FNO

- N#C[C@@H]1O[C@H]1F: 0.0
- N#C[C@@H]1O[C@@H]1F: 0.9